Calculated effects of one substituent (isolated molecules, 298.15 K, ±0.6 kcal/mol):

**Bond dissociation enthalpy**

substituent,molecule,product,bond dissociation enthalpy (kcal/mol)
methyl,CC=C=CCl,C[C]=C=CCl + [H],85.6
ethyl,CCC=C=CCl,CC[C]=C=CCl + [H],86.5
H,C=C=CCl,[CH]=C=CCl + [H],88.5
acetamido,CC(=O)NC=C=CCl,CC(=O)N[C]=C=CCl + [H],89.4
phenoxy,ClC=C=COc1ccccc1,ClC=C=[C]Oc1ccccc1 + [H],94.6
acetoxy,CC(=O)OC=C=CCl,CC(=O)O[C]=C=CCl + [H],97.9

**Deprotonation enthalpy**

substituent,molecule,product,deprotonation enthalpy (kcal/mol)
methylsulfonyl,CS(=O)(=O)CC(O)(C#N)S(C)(=O)=O,CS(=O)(=O)CC([O-])(C#N)S(C)(=O)=O,323.3
trifluoromethyl,CS(=O)(=O)CC(O)(C#N)C(F)(F)F,CS(=O)(=O)CC([O-])(C#N)C(F)(F)F,329.3
4-nitrophenyl,CS(=O)(=O)CC(O)(C#N)c1ccc([N+](=O)[O-])cc1,CS(=O)(=O)CC([O-])(C#N)c1ccc([N+](=O)[O-])cc1,329.9
4-chlorophenyl,CS(=O)(=O)CC(O)(C#N)c1ccc(Cl)cc1,CS(=O)(=O)CC([O-])(C#N)c1ccc(Cl)cc1,335.8
isopropenyl,C=C(C)C(O)(C#N)CS(C)(=O)=O,C=C(C)C([O-])(C#N)CS(C)(=O)=O,339.2
H,CS(=O)(=O)CC(O)C#N,CS(=O)(=O)CC([O-])C#N,339.3

**Loss of water**

substituent,molecule,product,reaction enthalpy (kcal/mol)
carboxy,Nc1ccc(CC(O)(O)C(=O)O)cc1,Nc1ccc(C=C(O)C(=O)O)cc1 + O,6.6
cyano,N#CC(O)(O)Cc1ccc(N)cc1,N#CC(O)=Cc1ccc(N)cc1 + O,10.6
dimethylphosphino,CP(C)C(O)(O)Cc1ccc(N)cc1,CP(C)C(O)=Cc1ccc(N)cc1 + O,11.0
4-methylphenyl,Cc1ccc(C(O)(O)Cc2ccc(N)cc2)cc1,Cc1ccc(C(O)=Cc2ccc(N)cc2)cc1 + O,12.7
tert-butyl,CC(C)(C)C(O)(O)Cc1ccc(N)cc1,CC(C)(C)C(O)=Cc1ccc(N)cc1 + O,13.3
H,Nc1ccc(CC(O)O)cc1,Nc1ccc(C=CO)cc1 + O,14.0
acetamido,CC(=O)NC(O)(O)Cc1ccc(N)cc1,CC(=O)NC(O)=Cc1ccc(N)cc1 + O,15.5
trifluoromethyl,Nc1ccc(CC(O)(O)C(F)(F)F)cc1,Nc1ccc(C=C(O)C(F)(F)F)cc1 + O,16.5